A relaxed molecule, computed positions (Å). Atoms in the order of the SMILES, hydrogens last

C[C@H](CCN)OC(=O)CBr:

C2 [C@H]: H14, C3, O6 anticlockwise seen from C1

C1: at (0.322, -0.190, 2.199)
C2: at (0.352, 0.199, 0.737)
C3: at (-0.159, 1.601, 0.484)
C4: at (-0.107, 2.019, -0.976)
N5: at (1.272, 2.011, -1.469)
O6: at (-0.524, -0.692, -0.004)
C7: at (-0.010, -1.873, -0.355)
O8: at (1.134, -2.213, -0.190)
C9: at (-1.054, -2.744, -1.000)
Br10: at (-2.176, -3.509, 0.386)
H11: at (0.661, -1.215, 2.331)
H12: at (-0.690, -0.095, 2.591)
H13: at (0.980, 0.465, 2.766)
H14: at (1.360, 0.074, 0.343)
H15: at (0.454, 2.287, 1.071)
H16: at (-1.186, 1.669, 0.850)
H17: at (-0.480, 3.040, -1.057)
H18: at (-0.780, 1.382, -1.558)
H19: at (1.322, 2.465, -2.370)
H20: at (1.595, 1.063, -1.612)
H21: at (-1.709, -2.175, -1.650)
H22: at (-0.579, -3.568, -1.516)